# Bond dissociation enthalpies, calculated (isolated molecules, 298.15 K, some bonds left out, ±0.7 kcal/mol)

## CCOC(C(=O)Nc1cscn1)N(C)C(=O)c1ccccc1

bond,radicals formed,bond dissociation enthalpy (kcal/mol)
C-O,CC[O] + CN([CH]C(=O)Nc1cscn1)C(=O)c1ccccc1,78.6
C-N,CCO[CH]C(=O)Nc1cscn1 + C[N]C(=O)c1ccccc1,80.0
C-C,CCO[CH]N(C)C(=O)c1ccccc1 + O=[C]Nc1cscn1,84.8
C-O,[CH2]C + CN(C(=O)c1ccccc1)C([O])C(=O)Nc1cscn1,86.3
C-N,CCOC([N]C(=O)c1ccccc1)C(=O)Nc1cscn1 + [CH3],87.2
C-C,[CH3] + [CH2]OC(C(=O)Nc1cscn1)N(C)C(=O)c1ccccc1,88.9
C-N,CCOC([C]=O)N(C)C(=O)c1ccccc1 + [NH]c1cscn1,89.6
C-N,CCOC([N]C)C(=O)Nc1cscn1 + O=[C]c1ccccc1,89.8
C-H,CCO[C](C(=O)Nc1cscn1)N(C)C(=O)c1ccccc1 + [H],91.0
C-H,[CH2]N(C(=O)c1ccccc1)C(OCC)C(=O)Nc1cscn1 + [H],94.6
C-H,C[CH]OC(C(=O)Nc1cscn1)N(C)C(=O)c1ccccc1 + [H],97.5
C-C,CCOC(C(=O)Nc1cscn1)N(C)[C]=O + [c]1ccccc1,98.4
C-H,[CH2]COC(C(=O)Nc1cscn1)N(C)C(=O)c1ccccc1 + [H],102.2
N-H,CCOC(C(=O)[N]c1cscn1)N(C)C(=O)c1ccccc1 + [H],104.7
C-H,CCOC(C(=O)Nc1cs[c]n1)N(C)C(=O)c1ccccc1 + [H],112.5
C-H,CCOC(C(=O)Nc1cscn1)N(C)C(=O)c1cc[c]cc1 + [H],112.8
C-H,CCOC(C(=O)Nc1cscn1)N(C)C(=O)c1c[c]ccc1 + [H],112.8
C-H,CCOC(C(=O)Nc1cscn1)N(C)C(=O)c1[c]cccc1 + [H],112.9
C-N,CCOC(C([NH])=O)N(C)C(=O)c1ccccc1 + [c]1cscn1,119.6
C-H,CCOC(C(=O)Nc1[c]scn1)N(C)C(=O)c1ccccc1 + [H],120.0

## CCOC(C(=O)OC)(c1ncon1)S(=O)(=O)c1ccncn1

bond,radicals formed,bond dissociation enthalpy (kcal/mol)
C-S,CCO[C](C(=O)OC)c1ncon1 + O=[S](=O)c1ccncn1,49.0
C-S,CCOC(C(=O)OC)(c1ncon1)[S](=O)=O + [c]1ccncn1,70.8
C-C,CCO[C](c1ncon1)S(=O)(=O)c1ccncn1 + CO[C]=O,74.2
C-O,CC[O] + COC(=O)[C](c1ncon1)S(=O)(=O)c1ccncn1,74.8
C-O,CCOC(C([O])=O)(c1ncon1)S(=O)(=O)c1ccncn1 + [CH3],91.0
C-C,[CH3] + [CH2]OC(C(=O)OC)(c1ncon1)S(=O)(=O)c1ccncn1,91.0
C-C,CCO[C](C(=O)OC)S(=O)(=O)c1ccncn1 + [c]1ncon1,95.4
C-H,C[CH]OC(C(=O)OC)(c1ncon1)S(=O)(=O)c1ccncn1 + [H],98.4
C-O,CCOC([C]=O)(c1ncon1)S(=O)(=O)c1ccncn1 + C[O],100.4
C-H,[CH2]OC(=O)C(OCC)(c1ncon1)S(=O)(=O)c1ccncn1 + [H],100.6
C-H,[CH2]COC(C(=O)OC)(c1ncon1)S(=O)(=O)c1ccncn1 + [H],103.2
C-H,CCOC(C(=O)OC)(c1ncon1)S(=O)(=O)c1c[c]ncn1 + [H],107.1
C-H,CCOC(C(=O)OC)(c1ncon1)S(=O)(=O)c1ccn[c]n1 + [H],109.7
C-H,CCOC(C(=O)OC)(c1ncon1)S(=O)(=O)c1[c]cncn1 + [H],116.3
C-H,CCOC(C(=O)OC)(c1n[c]on1)S(=O)(=O)c1ccncn1 + [H],119.6

## CCOC(C(=O)c1nnc(COC)c(CO)n1)c1nnon1

bond,radicals formed,bond dissociation enthalpy (kcal/mol)
C-O,CC[O] + COCc1nnc(C(=O)[CH]c2nnon2)nc1CO,71.2
C-O,[CH2]c1nnc(C(=O)C(OCC)c2nnon2)nc1CO + C[O],72.9
C-H,CCOC(C(=O)c1nnc(COC)c([CH]O)n1)c1nnon1 + [H],76.0
C-H,CCO[C](C(=O)c1nnc(COC)c(CO)n1)c1nnon1 + [H],79.7
C-H,CCOC(C(=O)c1nnc([CH]OC)c(CO)n1)c1nnon1 + [H],83.4
C-O,[CH2]c1nc(C(=O)C(OCC)c2nnon2)nnc1COC + [OH],85.3
C-O,CCOC(C(=O)c1nnc(C[O])c(CO)n1)c1nnon1 + [CH3],85.3
C-O,[CH2]C + COCc1nnc(C(=O)C([O])c2nnon2)nc1CO,89.4
C-C,[CH3] + [CH2]OC(C(=O)c1nnc(COC)c(CO)n1)c1nnon1,89.9
C-C,CCO[CH]C(=O)c1nnc(COC)c(CO)n1 + [c]1nnon1,93.7
C-C,CCOC([C]=O)c1nnon1 + COCc1nn[c]nc1CO,94.3
C-H,C[CH]OC(C(=O)c1nnc(COC)c(CO)n1)c1nnon1 + [H],96.5
C-H,[CH2]OCc1nnc(C(=O)C(OCC)c2nnon2)nc1CO + [H],96.9
C-C,CCOC(C(=O)c1n[c]c(COC)nn1)c1nnon1 + [CH2]O,97.9
C-C,CCOC(C(=O)c1nn[c]c(CO)n1)c1nnon1 + [CH2]OC,98.3
C-H,[CH2]COC(C(=O)c1nnc(COC)c(CO)n1)c1nnon1 + [H],103.3
O-H,CCOC(C(=O)c1nnc(COC)c(C[O])n1)c1nnon1 + [H],108.0

## CCOC(C)C1CC1Cl

bond,radicals formed,bond dissociation enthalpy (kcal/mol)
C-C,CCO[CH]C1CC1Cl + [CH3],84.9
C-O,CC[O] + C[CH]C1CC1Cl,84.9
C-O,[CH2]C + CC([O])C1CC1Cl,86.3
C-C,[CH3] + [CH2]OC(C)C1CC1Cl,87.4
C-Cl,CCOC(C)C1[CH]C1 + [Cl],92.0
C-H,CCO[C](C)C1CC1Cl + [H],93.7
C-C,C[CH]OCC + ClC1[CH]C1,94.7
C-H,C[CH]OC(C)C1CC1Cl + [H],95.0
C-H,[CH2]COC(C)C1CC1Cl + [H],102.6
C-H,[CH2]C(OCC)C1CC1Cl + [H],102.9
C-H,CCOC(C)C1C[C]1Cl + [H],104.9
C-H,CCOC(C)[C]1CC1Cl + [H],106.8
C-H,CCOC(C)C1[CH]C1Cl + [H],108.5

## CCOC(C)C1CCOc2[nH]cc(C)c21

bond,radicals formed,bond dissociation enthalpy (kcal/mol)
C-C,C[CH]OCC + Cc1c[nH]c2c1[CH]CCO2,72.8
N-H,CCOC(C)C1CCOC2=C1C(C)=C[N]2 + [H],81.3
C-C,CCO[CH]C1CCOc2[nH]cc(C)c21 + [CH3],85.0
C-O,[CH2]C + Cc1c[nH]c2c1C(C(C)[O])CCO2,85.3
C-H,CCOC(C)[C]1CCOc2[nH]cc(C)c21 + [H],85.5
C-O,CC[O] + C[CH]C1CCOc2[nH]cc(C)c21,86.3
C-C,[CH3] + [CH2]OC(C)C1CCOc2[nH]cc(C)c21,86.9
C-H,[CH2]c1c[nH]c2c1C(C(C)OCC)CCO2 + [H],88.5
C-H,C[CH]OC(C)C1CCOc2[nH]cc(C)c21 + [H],94.0
C-H,CCO[C](C)C1CCOc2[nH]cc(C)c21 + [H],94.2
C-H,CCOC(C)C1C[CH]Oc2[nH]cc(C)c21 + [H],95.3
C-H,CCOC(C)C1[CH]COc2[nH]cc(C)c21 + [H],99.4
C-H,[CH2]C(OCC)C1CCOc2[nH]cc(C)c21 + [H],101.5
C-H,[CH2]COC(C)C1CCOc2[nH]cc(C)c21 + [H],102.4
C-C,CCOC(C)C1CCOc2[nH]c[c]c21 + [CH3],108.3
C-H,CCOC(C)C1CCOc2[nH][c]c(C)c21 + [H],118.4

## CCOC(C)OC1CC1(F)Sc1ncn[nH]1

bond,radicals formed,bond dissociation enthalpy (kcal/mol)
C-S,CCOC(C)OC1C[C]1F + [S]c1ncn[nH]1,82.2
C-O,[CH2]C + CC([O])OC1CC1(F)Sc1ncn[nH]1,88.4
C-C,[CH3] + [CH2]OC(C)OC1CC1(F)Sc1ncn[nH]1,91.3
C-S,CCOC(C)OC1CC1(F)[S] + [c]1ncn[nH]1,92.6
C-C,CCO[CH]OC1CC1(F)Sc1ncn[nH]1 + [CH3],93.2
C-O,CC[O] + C[CH]OC1CC1(F)Sc1ncn[nH]1,93.3
C-O,CCOC(C)[O] + FC1(Sc2ncn[nH]2)[CH]C1,97.3
C-H,C[CH]OC(C)OC1CC1(F)Sc1ncn[nH]1 + [H],98.1
C-H,CCO[C](C)OC1CC1(F)Sc1ncn[nH]1 + [H],98.5
C-H,[CH2]C(OCC)OC1CC1(F)Sc1ncn[nH]1 + [H],102.8
C-H,CCOC(C)O[C]1CC1(F)Sc1ncn[nH]1 + [H],103.0
C-H,[CH2]COC(C)OC1CC1(F)Sc1ncn[nH]1 + [H],103.3
N-H,CCOC(C)OC1CC1(F)SC1=NC=N[N]1 + [H],106.2
C-H,CCOC(C)OC1[CH]C1(F)Sc1ncn[nH]1 + [H],108.2
C-F,CCOC(C)OC1C[C]1Sc1ncn[nH]1 + [F],110.6
C-H,CCOC(C)OC1CC1(F)Sc1n[c]n[nH]1 + [H],118.5